Calculated positions (Å), relaxed molecules. Atoms in the order of the SMILES, hydrogens last

atom x y z
C1 1.060 0.268 2.823
C2 1.518 0.088 1.585
C3 0.852 -0.756 0.547
C4 0.389 0.070 -0.670
C5 -0.121 -0.817 -1.767
C6 -1.356 -0.734 -2.257
O7 -2.302 0.166 -1.851
C8 -1.902 1.028 -0.866
C9 -0.696 1.041 -0.303
H10 0.155 -0.219 3.161
H11 1.580 0.900 3.530
H12 2.428 0.597 1.281
H13 1.550 -1.518 0.190
H14 -0.009 -1.272 0.975
H15 1.266 0.623 -1.028
H16 0.532 -1.574 -2.180
H17 -1.738 -1.373 -3.037
H18 -2.696 1.708 -0.602
H19 -0.510 1.773 0.469

Bonds of each atom but hydrogen, with their lengths:
C1: C2 1.332, H10 1.082, H11 1.082
C2: C1 1.332, C3 1.494, H12 1.086
C3: C2 1.494, C4 1.542, H13 1.093, H14 1.091
C4: C3 1.542, C5 1.500, C9 1.502, H15 1.097
C5: C4 1.500, C6 1.331, H16 1.082
C6: C5 1.331, O7 1.367, H17 1.078
O7: C6 1.367, C8 1.369
C8: O7 1.369, C9 1.331, H18 1.078
C9: C4 1.502, C8 1.331, H19 1.080

Double bonds: C1=C2, C5=C6, C8=C9

SMILES: C=CCC1C=COC=C1

atom x y z
N1 -3.466 0.216 -3.843
C2 -2.692 0.777 -3.188
C3 -1.742 1.478 -2.390
C4 -1.040 0.867 -1.417
C5 -0.077 1.574 -0.604
C6 0.666 1.031 0.385
C7 0.639 -0.352 0.810
C8 1.406 -0.817 1.804
C9 1.367 -2.239 2.227
F10 1.026 -2.329 3.541
F11 2.603 -2.797 2.112
H12 -1.608 2.531 -2.600
H13 -1.207 -0.187 -1.245
H14 0.045 2.629 -0.816
H15 1.350 1.680 0.919
H16 -0.028 -1.041 0.306
H17 2.093 -0.177 2.346
H18 0.667 -2.842 1.652

Bonds of each atom but hydrogen, with their lengths:
N1: C2 1.159
C2: N1 1.159, C3 1.425
C3: C2 1.425, C4 1.346, H12 1.082
C4: C3 1.346, C5 1.445, H13 1.081
C5: C4 1.445, C6 1.351, H14 1.083
C6: C5 1.351, C7 1.447, H15 1.084
C7: C6 1.447, C8 1.339, H16 1.083
C8: C7 1.339, C9 1.484, H17 1.084
C9: C8 1.484, F10 1.361, F11 1.361, H18 1.088
F10: C9 1.361
F11: C9 1.361

Double bonds: C3=C4, C5=C6, C7=C8
Triple bond: N1#C2

C3=C4 E: C2 and C5 on opposite sides
C5=C6 Z: C4 and C7 on the same side
C7=C8 E: C6 and C9 on opposite sides

SMILES: N#C/C=C/C=C\C=C\C(F)F

atom x y z
C1 -1.714 -0.756 3.108
C2 -0.840 -0.282 2.223
C3 0.525 -0.875 2.017
C4 0.687 -1.338 0.593
S5 0.709 -2.893 0.113
O6 0.777 -0.278 -0.211
C7 0.818 -0.501 -1.625
C8 0.900 0.860 -2.266
C9 -0.361 1.659 -2.067
O10 -1.421 1.219 -1.710
O11 -0.169 2.958 -2.365
H12 -1.474 -1.605 3.734
H13 -2.689 -0.308 3.226
H14 -1.101 0.557 1.591
H15 0.680 -1.720 2.681
H16 1.290 -0.119 2.208
H17 1.686 -1.112 -1.866
H18 -0.081 -1.038 -1.921
H19 1.745 1.427 -1.881
H20 1.053 0.751 -3.341
H21 -1.021 3.395 -2.239

Bonds of each atom but hydrogen, with their lengths:
C1: C2 1.331, H12 1.082, H13 1.079
C2: C1 1.331, C3 1.502, H14 1.082
C3: C2 1.502, C4 1.506, H15 1.086, H16 1.092
C4: C3 1.506, S5 1.628, O6 1.333
S5: C4 1.628
O6: C4 1.333, C7 1.432
C7: O6 1.432, C8 1.507, H17 1.088, H18 1.088
C8: C7 1.507, C9 1.506, H19 1.088, H20 1.091
C9: C8 1.506, O10 1.202, O11 1.347
O10: C9 1.202
O11: C9 1.347, H21 0.966

Double bonds: C1=C2, C4=S5, C9=O10

SMILES: C=CCC(=S)OCCC(=O)O

atom x y z
O1 0.876 -0.492 -1.584
C2 0.316 -0.463 -0.511
C3 0.409 0.739 0.402
C4 0.100 2.013 -0.373
O5 0.972 2.277 -1.390
Cl6 -1.622 1.856 -0.985
C7 -0.576 -1.620 -0.107
N8 -0.358 -1.985 1.320
O9 -1.321 -2.345 1.972
O10 0.794 -1.911 1.724
H11 -0.270 0.651 1.247
H12 1.430 0.801 0.781
H13 0.068 2.875 0.282
H14 1.147 1.447 -1.855
H15 -1.623 -1.347 -0.221
H16 -0.339 -2.496 -0.702

Bonds of each atom but hydrogen, with their lengths:
O1: C2 1.211
C2: O1 1.211, C3 1.512, C7 1.516
C3: C2 1.512, C4 1.523, H11 1.088, H12 1.091
C4: C3 1.523, O5 1.365, Cl6 1.834, H13 1.083
O5: C4 1.365, H14 0.967
Cl6: C4 1.834
C7: C2 1.516, N8 1.489, H15 1.088, H16 1.085
N8: C7 1.489, O9 1.217, O10 1.223
O9: N8 1.217
O10: N8 1.223

Double bonds: O1=C2, N8=O9

C4 [C@@H]: H13, O5, Cl6 clockwise seen from C3

SMILES: O=C(C[C@@H](O)Cl)C[N+](=O)[O-]

atom x y z
N1 3.073 1.514 1.321
C2 2.368 1.295 0.432
C3 1.489 1.029 -0.711
C4 0.305 0.257 -0.336
C5 -0.681 -0.384 -0.042
Si6 -2.159 -1.355 0.401
H7 2.061 0.492 -1.467
H8 1.191 1.983 -1.146
H9 -2.963 -1.578 -0.811
H10 -1.737 -2.646 0.966
H11 -2.948 -0.608 1.393

Bonds of each atom but hydrogen, with their lengths:
N1: C2 1.156
C2: N1 1.156, C3 1.466
C3: C2 1.466, C4 1.462, H7 1.090, H8 1.090
C4: C3 1.462, C5 1.212
C5: C4 1.212, Si6 1.823
Si6: C5 1.823, H9 1.471, H10 1.471, H11 1.471

Triple bonds: N1#C2, C4#C5

SMILES: N#CCC#C[SiH3]

atom x y z
N1 0.534 -1.328 0.217
C2 0.097 0.035 0.223
O3 1.060 0.824 0.804
C4 -0.289 0.677 -1.110
C5 0.842 0.888 -2.086
F6 1.570 -0.227 -2.281
F7 0.342 1.236 -3.278
F8 1.684 1.847 -1.716
O9 -1.164 0.106 0.933
C10 -1.317 -0.525 2.111
F11 -1.571 -1.827 1.970
F12 -0.256 -0.413 2.916
F13 -2.355 0.017 2.726
H14 -0.176 -1.946 -0.152
H15 1.369 -1.416 -0.344
H16 1.391 0.351 1.575
H17 -1.033 0.051 -1.596
H18 -0.730 1.651 -0.914

Bonds of each atom but hydrogen, with their lengths:
N1: C2 1.431, H14 1.011, H15 1.010
C2: N1 1.431, O3 1.374, C4 1.529, O9 1.449
O3: C2 1.374, H16 0.963
C4: C2 1.529, C5 1.509, H17 1.087, H18 1.087
C5: C4 1.509, F6 1.346, F7 1.339, F8 1.329
F6: C5 1.346
F7: C5 1.339
F8: C5 1.329
O9: C2 1.449, C10 1.345
C10: O9 1.345, F11 1.334, F12 1.337, F13 1.323
F11: C10 1.334
F12: C10 1.337
F13: C10 1.323

SMILES: N[C@@](O)(CC(F)(F)F)OC(F)(F)F

atom x y z
F1 1.850 -1.012 4.140
C2 1.468 -2.200 3.525
N3 0.882 -2.042 2.242
C4 0.748 -0.871 1.754
C5 0.152 -0.679 0.446
C6 0.007 0.548 -0.086
C7 -0.571 0.851 -1.376
C8 -0.733 2.101 -1.926
C9 -1.334 2.074 -3.209
C10 -1.621 0.802 -3.616
S11 -1.166 -0.363 -2.447
H12 0.749 -2.685 4.184
H13 2.362 -2.815 3.432
H14 1.073 0.019 2.292
H15 -0.171 -1.570 -0.078
H16 0.347 1.408 0.481
H17 -0.425 3.003 -1.416
H18 -1.543 2.950 -3.802
H19 -2.075 0.486 -4.540

Bonds of each atom but hydrogen, with their lengths:
F1: C2 1.391
C2: F1 1.391, N3 1.419, H12 1.089, H13 1.089
N3: C2 1.419, C4 1.276
C4: N3 1.276, C5 1.450, H14 1.090
C5: C4 1.450, C6 1.345, H15 1.083
C6: C5 1.345, C7 1.446, H16 1.085
C7: C6 1.446, C8 1.375, S11 1.725
C8: C7 1.375, C9 1.417, H17 1.081
C9: C8 1.417, C10 1.366, H18 1.078
C10: C9 1.366, S11 1.712, H19 1.077
S11: C7 1.725, C10 1.712

Double bonds: N3=C4, C5=C6
Aromatic bonds: C7:C8, C7:S11, C8:C9, C9:C10, C10:S11

N3=C4 E: C2 and C5 on opposite sides
C5=C6 E: C4 and C7 on opposite sides

SMILES: FC/N=C/C=C/c1cccs1

atom x y z
C1 1.945 -1.644 2.287
O2 0.870 -2.530 2.539
C3 -0.040 -2.584 1.466
C4 -0.877 -1.344 1.406
N5 -0.831 -0.626 0.356
O6 -1.690 0.492 0.508
C7 -1.651 1.338 -0.565
O8 -2.348 2.302 -0.560
C9 -0.706 0.948 -1.689
O10 -0.770 1.917 -2.724
C11 0.192 2.851 -2.682
F12 1.404 2.331 -2.932
F13 -0.067 3.756 -3.600
F14 0.282 3.450 -1.493
H15 2.596 -1.688 3.154
H16 1.599 -0.617 2.148
H17 2.500 -1.953 1.398
H18 0.472 -2.722 0.509
H19 -0.682 -3.445 1.651
H20 -1.487 -1.058 2.258
H21 0.307 0.824 -1.314
H22 -1.017 0.001 -2.118

Bonds of each atom but hydrogen, with their lengths:
C1: O2 1.416, H15 1.085, H16 1.093, H17 1.093
O2: C1 1.416, C3 1.408
C3: O2 1.408, C4 1.497, H18 1.094, H19 1.090
C4: C3 1.497, N5 1.273, H20 1.086
N5: C4 1.273, O6 1.418
O6: N5 1.418, C7 1.367
C7: O6 1.367, O8 1.190, C9 1.519
O8: C7 1.190
C9: C7 1.519, O10 1.419, H21 1.087, H22 1.085
O10: C9 1.419, C11 1.341
C11: O10 1.341, F12 1.342, F13 1.315, F14 1.334
F12: C11 1.342
F13: C11 1.315
F14: C11 1.334

Double bonds: C4=N5, C7=O8

C4=N5 E: C3 and O6 on opposite sides

SMILES: COC/C=N/OC(=O)COC(F)(F)F